# Tautomers (computed, gas phase, 298.15 K, ±0.016 eV)

tautomer A	tautomer B	ΔH (A to B) (eV)	ΔG (A to B) (eV)
OC=C1CCCC1F	O=CC1CCCC1F	-0.285	-0.303